Relaxed molecules, computed positions (bohr). Atoms in the order of the SMILES, hydrogens last

Positions:
C1 5.207 -1.557 -2.664
C2 2.916 -0.522 -2.525
C3 1.645 0.233 -0.114
C4 -0.816 -1.160 0.216
N5 -2.990 -0.165 -1.210
C6 -3.032 -0.120 1.572
C7 -3.071 2.433 2.810
H8 6.321 -1.890 -0.981
H9 6.033 -2.083 -4.455
H10 1.837 -0.210 -4.238
H11 1.264 2.257 -0.147
H12 2.888 -0.154 1.488
H13 -0.620 -3.201 0.266
H14 -4.068 -1.603 -1.868
H15 -4.225 -1.519 2.474
H16 -2.362 2.320 4.742
H17 -1.930 3.780 1.762
H18 -4.997 3.161 2.874

Bonds of each atom but hydrogen, with their lengths:
C1: C2 2.518, H8 2.046, H9 2.041
C2: C1 2.518, C3 2.828, H10 2.048
C3: C2 2.828, C4 2.847, H11 2.060, H12 2.064
C4: C3 2.847, N5 2.784, C6 2.798, H13 2.051
N5: C4 2.784, C6 2.783, H14 1.914
C6: C4 2.798, N5 2.783, C7 2.838, H15 2.048
C7: C6 2.838, H16 2.061, H17 2.053, H18 2.060

Double bond: C1=C2

SMILES: C=CC[C@@H]1N[C@@H]1C

---

Positions:
C1 -2.897 -0.052 7.385
P2 0.265 -0.720 6.140
C3 0.318 -4.167 6.434
C4 -0.432 -0.338 2.724
C5 1.957 0.202 1.147
O6 3.245 2.329 2.092
C7 3.640 -2.045 1.252
N8 4.891 -3.832 1.398
C9 1.222 0.727 -1.579
C10 0.905 3.207 -2.382
C11 0.083 3.702 -4.829
C12 -0.424 1.714 -6.462
C13 -1.249 2.207 -9.128
F14 0.648 1.861 -10.770
F15 -2.084 4.568 -9.448
F16 -3.111 0.647 -9.832
C17 -0.097 -0.773 -5.672
C18 0.726 -1.263 -3.234
H19 -2.924 -0.464 9.401
H20 -4.343 -1.184 6.451
H21 -3.333 1.944 7.135
H22 0.443 -4.660 8.430
H23 -1.383 -5.018 5.640
H24 1.972 -4.927 5.480
H25 -1.435 -1.973 1.962
H26 -1.644 1.318 2.508
H27 3.361 2.126 3.904
H28 1.316 4.742 -1.104
H29 -0.161 5.627 -5.457
H30 -0.482 -2.315 -6.955
H31 1.005 -3.195 -2.630

Bonds of each atom but hydrogen, with their lengths:
C1: P2 3.463, H19 2.058, H20 2.060, H21 2.058
P2: C1 3.463, C3 3.460, C4 3.507
C3: P2 3.460, H22 2.060, H23 2.061, H24 2.055
C4: P2 3.507, C5 2.913, H25 2.064, H26 2.063
C5: C4 2.913, O6 2.660, C7 2.809, C9 2.872
O6: C5 2.660, H27 1.827
C7: C5 2.809, N8 2.186
N8: C7 2.186
C9: C5 2.872, C10 2.626, C18 2.635
C10: C9 2.626, C11 2.628, H28 2.039
C11: C10 2.628, C12 2.622, H29 2.039
C12: C11 2.622, C13 2.834, C17 2.630
C13: C12 2.834, F14 2.533, F15 2.525, F16 2.529
F14: C13 2.533
F15: C13 2.525
F16: C13 2.529
C17: C12 2.630, C18 2.619, H30 2.043
C18: C9 2.635, C17 2.619, H31 2.043

Triple bond: C7#N8
Aromatic bonds: C9:C10, C9:C18, C10:C11, C11:C12, C12:C17, C17:C18

SMILES: CP(C)C[C@@](O)(C#N)c1ccc(C(F)(F)F)cc1

---

Positions:
C1 4.202 -1.742 -2.309
C2 2.409 -2.334 -0.642
C3 -0.305 -1.489 -0.762
C4 -0.995 -0.259 -3.230
C5 -1.401 2.216 -3.497
C6 -1.175 4.076 -1.368
C7 0.104 2.910 0.936
C8 -0.963 0.303 1.435
O9 -0.018 -0.535 3.791
C10 -1.227 -2.732 4.684
H11 3.808 -0.565 -3.932
H12 6.111 -2.423 -2.073
H13 2.901 -3.495 0.973
H14 -1.476 -3.186 -0.569
H15 -1.162 -1.489 -4.858
H16 -1.939 2.945 -5.332
H17 -3.060 4.758 -0.863
H18 -0.123 5.733 -2.003
H19 2.134 2.735 0.613
H20 -0.168 4.080 2.607
H21 -3.035 0.430 1.548
H22 -3.279 -2.478 4.741
H23 -0.803 -4.386 3.519
H24 -0.536 -3.069 6.588

Bonds of each atom but hydrogen, with their lengths:
C1: C2 2.519, H11 2.043, H12 2.041
C2: C1 2.519, C3 2.845, H13 2.049
C3: C2 2.845, C4 2.843, C8 2.911, H14 2.071
C4: C3 2.843, C5 2.522, H15 2.047
C5: C4 2.522, C6 2.836, H16 2.046
C6: C5 2.836, C7 2.882, H17 2.067, H18 2.063
C7: C6 2.882, C8 2.861, H19 2.063, H20 2.058
C8: C3 2.911, C7 2.861, O9 2.673, H21 2.079
O9: C8 2.673, C10 2.662
C10: O9 2.662, H22 2.068, H23 2.067, H24 2.053

Double bonds: C1=C2, C4=C5

SMILES: C=C[C@@H]1C=CCC[C@@H]1OC